Calculated interaction energies of NC(N)=[NH2+] and BrBr, H···Br (isolated molecules, molecules kept rigid in the shapes that they have in contact, zero with the same shapes far apart, ±0.1 kcal/mol):

distance (Å): interaction energy (kcal/mol)
- 2.21: -4.5
- 2.41: -7.0
- 2.61: -7.5
- 2.81: -7.2
- 3.01: -6.4
- 3.31: -5.2
- 3.61: -4.1
- 4.11: -2.7
- 4.61: -1.9
- 5.61: -1.0
- 6.61: -0.5
- 8.61: -0.2